Geometry (calculated, isolated molecules, Å, at the energy minimum)

**c1ncc(SCOC[C@@H]2CCC[C@@H]3CCOC[C@@H]32)[nH]1, C14H22N2O2S**

41
c1ncc(SCOC[C@@H]2CCC[C@@H]3CCOC[C@@H]32)[nH]1
H 1.527 3.327 -1.734
H -0.350 -2.322 0.715
H 1.097 -4.084 1.758
H -1.572 -2.842 4.705
H -2.045 1.267 0.595
C -1.338 -2.161 2.629
H 0.788 2.369 0.489
C -1.066 -2.898 3.757
C -1.169 1.767 1.021
C -0.451 2.675 -1.219
C 0.315 -3.562 2.281
H 0.443 -1.438 -3.081
C -0.624 -0.459 -0.921
H 2.779 -0.831 -2.596
N -0.434 -2.608 1.685
C 0.902 -1.758 -2.139
C 1.609 0.558 -1.405
C 0.709 2.775 -2.206
O -0.690 1.036 2.140
H 2.580 -1.296 -0.908
H 0.437 0.890 -3.200
H 1.226 -2.790 -2.255
H -1.476 2.769 1.341
C -0.047 1.853 0.003
O -0.100 -1.768 -1.128
C 2.067 -0.857 -1.767
H -1.315 2.218 -1.710
H 0.408 3.347 -3.085
N -0.030 -3.765 3.536
H -1.054 -0.095 -1.861
H 2.444 1.073 -0.918
H 2.076 1.495 -3.286
C -1.697 0.545 2.971
H -0.763 3.674 -0.904
H -1.434 -0.575 -0.204
H -1.235 0.286 3.919
H -2.491 1.282 3.129
S -2.551 -0.944 2.350
C 0.464 0.465 -0.390
H 0.848 -0.013 0.516
C 1.214 1.396 -2.622

Rotational constants (GHz): 0.555, 0.249, 0.191

**c1ncc(SCOC[C@@H]2CCC[C@H]3CCOC[C@@H]32)[nH]1, C14H22N2O2S**

41
c1ncc(SCOC[C@@H]2CCC[C@H]3CCOC[C@@H]32)[nH]1
H 2.070 2.552 0.413
H -0.233 1.483 0.542
H -3.821 -1.793 0.567
H -2.077 -2.972 1.639
H -3.952 0.416 1.129
H 3.484 3.458 -3.402
C -2.881 -1.790 0.012
H -1.718 -0.178 -0.840
H 2.878 -0.934 -1.609
H -0.114 1.221 2.293
C -2.715 2.045 0.538
C -1.957 -2.883 0.556
H -3.134 -2.005 -1.028
O 2.147 -1.639 0.188
H -3.971 0.723 -0.607
H -0.407 -2.359 -0.830
C 3.564 1.512 -0.819
H 0.841 -0.301 -0.689
H -1.748 -0.600 2.153
H 0.156 -3.378 0.475
C 3.330 2.977 -2.452
H 4.726 1.386 -2.593
N 2.491 3.374 -1.521
C -0.507 -2.546 0.245
H 1.524 0.191 0.870
C -0.054 -1.297 1.017
C 1.127 -0.657 0.311
H 0.302 -1.610 2.002
H -2.144 2.386 -0.336
H -2.229 -3.851 0.134
C -2.252 -0.388 0.096
C -0.775 1.132 1.431
O -1.863 2.002 1.668
H -3.478 2.789 0.759
C 2.633 2.469 -0.500
C -3.325 0.683 0.274
S 4.212 0.152 0.051
N 4.003 1.861 -2.082
C -1.230 -0.311 1.233
C 3.210 -1.236 -0.611
H 3.887 -2.083 -0.678

Rotational constants (GHz): 0.500, 0.208, 0.165

**c1ncc(SCOC[C@@H]2CCC[C@H]3CCOC[C@H]32)[nH]1, C14H22N2O2S**

41
c1ncc(SCOC[C@@H]2CCC[C@H]3CCOC[C@H]32)[nH]1
C 1.650 -2.086 -1.334
H -0.803 -1.781 1.030
C -2.845 5.186 -0.563
C 0.403 -2.530 -0.576
H -0.988 2.496 2.913
H -0.567 -0.068 -1.439
H 0.685 -4.620 -1.059
H 1.172 -0.687 -2.920
O 0.960 -3.523 2.099
S -2.629 3.066 1.315
C -2.330 3.992 -0.126
H 2.188 -1.971 1.537
N -2.368 5.488 -1.814
H 1.856 -2.777 -2.153
C 1.139 -2.154 1.806
H -0.441 3.857 1.890
N -1.519 3.553 -1.151
H 2.517 -2.131 -0.671
C -0.464 0.667 1.218
H 1.519 0.070 0.761
H 2.436 -0.135 -1.847
H -0.619 -4.305 0.083
C 0.395 -4.012 -0.199
C -0.914 2.880 1.892
C 0.442 0.149 -1.077
C 0.229 -1.664 0.683
H -3.535 5.827 -0.044
H -1.487 0.503 0.861
H -0.992 4.416 -3.033
H -0.929 2.740 -1.101
O -0.126 2.041 1.090
H -0.455 -2.355 -1.232
H 0.934 -1.609 2.727
H -0.428 0.383 2.276
H 0.618 1.215 -1.232
H 1.212 -5.350 1.289
C 0.507 -0.170 0.412
C 1.477 -0.654 -1.874
C -1.565 4.496 -2.125
C 1.308 -4.313 0.975
H 2.358 -4.131 0.712

Rotational constants (GHz): 0.785, 0.149, 0.133

**c1ncc2c(ccc3[nH]c(OCn4ncnn4)nc32)n1, C11H8N8O**

28
c1ncc2c(ccc3[nH]c(OCn4ncnn4)nc32)n1
H 1.996 0.374 -2.033
H 0.412 0.340 -2.873
C -1.006 1.330 1.878
C 1.260 -0.247 -2.533
N -2.099 1.900 3.948
N 2.018 -1.787 -5.551
C -1.896 3.150 3.609
N 1.179 -1.184 -4.757
H 4.095 -2.253 -5.292
C -1.407 -1.413 2.564
H -2.339 -0.647 4.335
C 3.199 -1.820 -4.890
N -0.229 -1.761 0.330
C -0.854 2.712 1.644
N 0.080 0.395 -0.209
C 0.247 -0.849 -0.557
H -0.199 -2.757 0.216
C -0.566 0.301 1.016
O 0.826 -1.295 -1.673
H -0.365 3.054 0.740
N -1.287 3.621 2.489
C -1.650 0.953 3.078
N 3.136 -1.253 -3.698
C -0.771 -1.025 1.372
H -1.553 -2.455 2.811
N 1.865 -0.872 -3.666
H -2.250 3.906 4.297
C -1.842 -0.418 3.404

Rotational constants (GHz): 1.112, 0.140, 0.128

**c1ncc2c(n1)[C@@H]1CC[C@@H]1CCCC2, C12H16N2**

30
c1ncc2c(n1)[C@@H]1CC[C@@H]1CCCC2
C -0.645 -0.300 1.613
H -0.470 -2.456 1.554
H -0.956 -0.131 2.648
C -0.032 -1.889 -1.185
H 0.440 -2.865 -1.055
C -0.651 2.593 -0.390
H -1.427 2.872 1.723
H -1.827 -2.804 -0.522
C -1.140 -1.684 1.166
N 1.848 1.363 -0.592
C 2.366 -1.263 -0.896
C 0.824 0.523 -0.765
H 0.182 3.201 -0.728
H -1.164 0.703 -1.498
C 3.076 0.844 -0.592
H 0.446 -0.266 1.621
H -1.986 -1.085 -0.711
H 0.246 2.291 1.574
H -2.256 0.784 0.676
C -1.168 0.841 0.766
N 3.401 -0.435 -0.727
C -0.564 1.079 -0.670
H 2.609 -2.315 -1.002
H -0.323 -1.837 -2.238
C -0.743 2.282 1.117
C 1.040 -0.856 -0.936
H -1.589 2.993 -0.773
H -2.115 -1.868 1.624
C -1.313 -1.857 -0.341
H 3.891 1.543 -0.461

Rotational constants (GHz): 0.950, 0.762, 0.514

**c1ncc2c(n1)[C@@H]1CC[C@H]1CCCC2, C12H16N2**

30
c1ncc2c(n1)[C@@H]1CC[C@H]1CCCC2
H -2.608 -1.063 1.661
C -1.125 0.015 -1.180
N 2.239 2.185 1.945
C 2.006 2.695 0.739
C -1.684 -0.764 1.165
C 0.423 0.091 -1.250
H 0.170 1.777 -2.592
H 0.807 -0.927 -1.343
H -2.852 -1.091 -0.622
C -1.797 -1.052 -0.342
C 0.875 -1.276 1.344
H -0.548 -1.089 2.941
H 2.294 3.727 0.587
C 1.287 0.150 1.102
H -1.606 0.318 1.306
C -1.116 0.003 -2.722
H -1.378 -2.035 -0.580
H 1.014 0.437 -3.399
H -1.480 0.998 -0.855
N 1.461 2.073 -0.307
C -0.540 -1.452 1.911
H 1.576 -1.725 2.050
H -1.027 -1.015 -3.101
C 1.102 0.799 -0.128
H 2.066 0.472 3.078
H -0.742 -2.525 1.960
H 0.967 -1.845 0.419
H -1.927 0.513 -3.238
C 1.875 0.909 2.103
C 0.266 0.696 -2.654

Rotational constants (GHz): 0.991, 0.684, 0.457